# Conformers (calculated, isolated molecules, atoms numbered as in the SMILES, hydrogens last, from a machine-learned potential, ±0.004 eV)

## C1C[C@H](N[C@H]2CS[C@H]3CCN[C@@H]23)C[C@H]2CCC[C@H]2C1

conformer: shape | relative energy (eV)
- 1: C2-C3-N4-C5 77°; C3-N4-C5-C6 80°; hydrogen bond N11-H···N4 2.15 Å | 0.000
- 2: C2-C3-N4-C5 75°; C3-N4-C5-C6 81°; hydrogen bond N11-H···N4 2.14 Å | 0.000
- 3: C2-C3-N4-C5 168°; C3-N4-C5-C6 108° | 0.027
- 4: C2-C3-N4-C5 60°; C3-N4-C5-C6 71°; hydrogen bond N11-H···N4 2.15 Å | 0.064
- 5: C2-C3-N4-C5 62°; C3-N4-C5-C6 52° | 0.096

## C1C[C@H](N[C@H]2CS[C@H]3CCN[C@@H]23)C[C@@H]2CCC[C@@H]2C1

- 1: C2-C3-N4-C5 71°; C3-N4-C5-C6 57° | 0.000
- 2: C2-C3-N4-C5 170°; C3-N4-C5-C6 174° | 0.029
- 3: C2-C3-N4-C5 101°; C3-N4-C5-C6 167° | 0.041
- 4: C2-C3-N4-C5 171°; C3-N4-C5-C6 175° | 0.059
- 5: C2-C3-N4-C5 64°; C3-N4-C5-C6 50° | 0.070

## C1C[C@H](N[C@@H]2CS[C@H]3CCN[C@H]23)C[C@H]2CCC[C@H]2C1

- 1: C2-C3-N4-C5 164°; C3-N4-C5-C6 -85° | 0.000
- 2: C2-C3-N4-C5 155°; C3-N4-C5-C6 -88° | 0.070
- 3: C2-C3-N4-C5 163°; C3-N4-C5-C6 -84° | 0.131
- 4: C2-C3-N4-C5 59°; C3-N4-C5-C6 -173° | 0.149
- 5: C2-C3-N4-C5 62°; C3-N4-C5-C6 -97° | 0.151

## C1CC(NC[C@]23CCCC[C@@H]2OCS3)C1

- 1: C2-C3-N4-C5 -75°; C3-N4-C5-C6 178°; N4-C5-C6-C7 -64°; C5 on C6 axial; S14 on C6 equatorial; O12 on C11 equatorial | 0.000
- 2: C2-C3-N4-C5 -82°; C3-N4-C5-C6 178°; N4-C5-C6-C7 -63°; C5 on C6 axial; S14 on C6 equatorial; O12 on C11 equatorial | 0.025
- 3: C2-C3-N4-C5 -75°; C3-N4-C5-C6 180°; N4-C5-C6-C7 178°; C5 on C6 axial; S14 on C6 equatorial; O12 on C11 equatorial; hydrogen bond N4-H···O12 2.21 Å | 0.102